**Calculated enthalpies of homolysis (isolated molecules, 298.15 K, ±1.9 kJ/mol)**

**C=C(C=O)C1CC1**

bond,radicals formed,enthalpy of homolysis (kJ/mol)
C-H,C=C([C]=O)C1CC1 + [H],379.6
C-C,C=[C]C1CC1 + [CH]=O,393.7
C-H,C=C(C=O)[C]1CC1 + [H],404.8
C-H,C=C(C=O)C1[CH]C1 + [H],453.9
C-H,[CH]=C(C=O)C1CC1 + [H],472.6
C-C,C=[C]C=O + [CH]1CC1,473.4

**CC(=O)CCCS**

bond,radicals formed,enthalpy of homolysis (kJ/mol)
C-S,[CH2]CCC(C)=O + [SH],316.3
C-C,[CH2]C(C)=O + [CH2]CS,351.4
C-C,[CH2]CC(C)=O + [CH2]S,351.9
C-C,C[C]=O + [CH2]CCS,353.4
C-C,[CH3] + O=[C]CCCS,355.9
S-H,CC(=O)CCC[S] + [H],363.3
C-H,CC(=O)[CH]CCS + [H],388.6
C-H,CC(=O)CC[CH]S + [H],394.5
C-H,[CH2]C(=O)CCCS + [H],406.2
C-H,CC(=O)C[CH]CS + [H],415.1

**CCc1cnccn1**

bond,radicals formed,enthalpy of homolysis (kJ/mol)
C-C,[CH3] + [CH2]c1cnccn1,329.8
C-H,C[CH]c1cnccn1 + [H],364.6
C-C,[CH2]C + [c]1cnccn1,416.0
C-H,[CH2]Cc1cnccn1 + [H],428.0
C-H,CCc1[c]nccn1 + [H],447.4
C-H,CCc1cnc[c]n1 + [H],447.8
C-H,CCc1cn[c]cn1 + [H],450.8

**C=Cc1ccn[nH]1**

bond,radicals formed,enthalpy of homolysis (kJ/mol)
N-H,C=CC1=CC=N[N]1 + [H],421.1
C-H,C=[C]c1ccn[nH]1 + [H],438.2
C-H,[CH]=Cc1ccn[nH]1 + [H],464.2
C-H,C=Cc1c[c]n[nH]1 + [H],491.5
C-H,C=Cc1[c]cn[nH]1 + [H],504.5
C-C,[CH]=C + [c]1ccn[nH]1,517.6

**C=CC1CC1CC(=O)O**

bond,radicals formed,enthalpy of homolysis (kJ/mol)
C-C,[CH2]C1CC1C=C + O=[C]O,371.0
C-H,C=CC1CC1[CH]C(=O)O + [H],377.7
C-C,C=CC1[CH]C1 + [CH2]C(=O)O,392.4
C-H,C=C[C]1CC1CC(=O)O + [H],396.2
C-H,C=[C]C1CC1CC(=O)O + [H],446.5
C-H,C=CC1C[C]1CC(=O)O + [H],447.3
C-H,C=CC1[CH]C1CC(=O)O + [H],454.0
O-H,C=CC1CC1CC([O])=O + [H],457.2
C-O,C=CC1CC1C[C]=O + [OH],457.6
C-C,[CH]=C + O=C(O)CC1[CH]C1,460.7
C-H,[CH]=CC1CC1CC(=O)O + [H],467.8

**C=NOC(=O)COC**

bond,radicals formed,enthalpy of homolysis (kJ/mol)
N-O,C=[N] + COCC([O])=O,211.4
C-O,C=N[O] + COC[C]=O,296.6
C-O,[CH2]C(=O)ON=C + C[O],332.2
C-C,C=NO[C]=O + [CH2]OC,357.5
C-O,C=NOC(=O)C[O] + [CH3],357.9
C-H,C=NOC(=O)[CH]OC + [H],366.7
C-H,[CH2]OCC(=O)ON=C + [H],409.1
C-H,[CH]=NOC(=O)COC + [H],439.6